Calculated bonds broken and formed (isolated molecules, 298.15 K, bond dissociation enthalpies in kJ/mol, ±2 kJ/mol):

N#Cc1ccc([SiH2]OCCN)cc1 + Cl -> N#Cc1ccc([SiH2]OCCN)c(Cl)c1 + [H][H]: ΔH 67 kJ/mol
  broken: C-H in N#Cc1ccc([SiH2]OCCN)cc1 472, Cl-H in Cl 431
  formed: C-Cl in N#Cc1ccc([SiH2]OCCN)c(Cl)c1 401, H-H in [H][H] 435

Sc1ncc(Br)cn1 + O -> Oc1cnc(S)nc1 + Br: ΔH 11 kJ/mol
  broken: C-Br in Sc1ncc(Br)cn1 345, O-H in O 496
  formed: C-O in Oc1cnc(S)nc1 465, Br-H in Br 365

O=CC(O)C(O)Cc1ccccc1 + OO -> O=CC(O)C(O)CO + Oc1ccccc1: ΔH -223 kJ/mol
  broken: C-C in O=CC(O)C(O)Cc1ccccc1 437, O-O in OO 210
  formed: C-O in O=CC(O)C(O)CO 404, C-O in Oc1ccccc1 466